Computed conformers (gas phase, atoms numbered as in the SMILES, hydrogens last, from a machine-learned potential, ±0.004 eV)

N#C[C@H]1C[C@@H]2CCCC[C@]2(OCc2[nH]nnc2S(N)(=O)=O)S1

conformer,shape,ΔE (eV)
1,C9-C10-O11-C12 -42°; C10-O11-C12-C13 -70°; O11-C12-C13-N14 -60°; N16-C17-S18-N19 -32°; C17-S18-N19-H38 62°; C4 on C5 equatorial; O11 on C10 equatorial; S22 on C10 axial; hydrogen bond N14-H···N1 2.11 Å,0.000
2,C9-C10-O11-C12 159°; C10-O11-C12-C13 76°; O11-C12-C13-N14 48°; N16-C17-S18-N19 -36°; C17-S18-N19-H38 68°; C4 on C5 axial; O11 on C10 axial; S22 on C10 equatorial; hydrogen bond N19-H···N1 2.04 Å,0.001
3,C9-C10-O11-C12 174°; C10-O11-C12-C13 -101°; O11-C12-C13-N14 -48°; N16-C17-S18-N19 -148°; C17-S18-N19-H38 -126°; C4 on C5 axial; O11 on C10 axial; S22 on C10 equatorial; hydrogen bond N19-H···N1 2.08 Å,0.141
4,C9-C10-O11-C12 -55°; C10-O11-C12-C13 -167°; O11-C12-C13-N14 16°; N16-C17-S18-N19 60°; C17-S18-N19-H38 111°; C4 on C5 equatorial; O11 on C10 equatorial; S22 on C10 axial,0.169
5,C9-C10-O11-C12 -172°; C10-O11-C12-C13 87°; O11-C12-C13-N14 -139°; N16-C17-S18-N19 -21°; C17-S18-N19-H38 -67°; hydrogen bond N14-H···N1 2.26 Å,0.183

O=C(O)CC(=O)c1cccc(Cl)c1

conformer,shape,ΔE (eV)
1,O1-C2-O3-H14 180°; O1-C2-C4-C5 -180°; C2-C4-C5-O6 0°; C4-C5-C7-C8 0°; hydrogen bond O3-H···O6 1.71 Å,0.000
2,O1-C2-O3-H14 0°; O1-C2-C4-C5 126°; C2-C4-C5-O6 116°; C4-C5-C7-C8 -5°,0.004
3,O1-C2-O3-H14 0°; O1-C2-C4-C5 -128°; C2-C4-C5-O6 -117°; C4-C5-C7-C8 -175°,0.013
4,O1-C2-O3-H14 -1°; O1-C2-C4-C5 -9°; C2-C4-C5-O6 109°; C4-C5-C7-C8 178°,0.023
5,O1-C2-O3-H14 -1°; O1-C2-C4-C5 -3°; C2-C4-C5-O6 106°; C4-C5-C7-C8 0°,0.028

CSCSSCF

conformer,shape,ΔE (eV)
1,C1-S2-C3-S4 75°; S2-C3-S4-S5 -166°; C3-S4-S5-C6 -83°; S4-S5-C6-F7 74°,0.000
2,C1-S2-C3-S4 75°; S2-C3-S4-S5 -169°; C3-S4-S5-C6 86°; S4-S5-C6-F7 -73°,0.003
3,C1-S2-C3-S4 64°; S2-C3-S4-S5 68°; C3-S4-S5-C6 -93°; S4-S5-C6-F7 -76°,0.012
4,C1-S2-C3-S4 -67°; S2-C3-S4-S5 -67°; C3-S4-S5-C6 -86°; S4-S5-C6-F7 74°,0.015

COCC(=O)CC(=O)Oc1ccccc1

conformer,shape,ΔE (eV)
1,C1-O2-C3-C4 -153°; O2-C3-C4-O5 -158°; C3-C4-C6-C7 44°; C4-C6-C7-O8 34°; C6-C7-O9-C10 179°,0.000
2,C1-O2-C3-C4 164°; O2-C3-C4-O5 159°; C3-C4-C6-C7 -49°; C4-C6-C7-O8 -28°; C6-C7-O9-C10 -179°,0.000
3,C1-O2-C3-C4 -179°; O2-C3-C4-O5 -172°; C3-C4-C6-C7 177°; C4-C6-C7-O8 -94°; C6-C7-O9-C10 -169°,0.047

C[C@H]1CCNCN1C

conformer,shape,ΔE (eV)
1,C1 on C2 equatorial; C8 on N7 axial,0.000
2,C1 on C2 axial; C8 on N7 axial,0.046
3,differs in other angles,0.220
4,differs in other angles,0.263
5,differs in other angles,0.277

C[C@]1(S[C@@H]2CCCc3c2c[nH]c3S(N)(=O)=O)CCCCCS1

conformer,shape,ΔE (eV)
1,C1-C2-S3-C4 57°; C2-S3-C4-C5 -98°; N11-C12-S13-N14 117°; C12-S13-N14-H35 143°,0.000
2,C1-C2-S3-C4 58°; C2-S3-C4-C5 -96°; N11-C12-S13-N14 -113°; C12-S13-N14-H35 93°,0.003
3,C1-C2-S3-C4 -71°; C2-S3-C4-C5 -99°; N11-C12-S13-N14 113°; C12-S13-N14-H35 141°,0.072
4,C1-C2-S3-C4 -34°; C2-S3-C4-C5 -73°; N11-C12-S13-N14 -113°; C12-S13-N14-H35 93°,0.122
5,C1-C2-S3-C4 -163°; C2-S3-C4-C5 -82°; N11-C12-S13-N14 -113°; C12-S13-N14-H35 -138°,0.126